Calculated positions (Å), relaxed molecules. Atoms in the order of the SMILES, hydrogens last

C=C[C@H](S/C=C\[S@@](C)=O)C(=O)O

Positions:
C1 1.633 -2.853 0.407
C2 0.810 -2.438 -0.555
C3 -0.595 -1.953 -0.383
S4 -0.778 -0.218 -0.945
C5 0.401 0.558 0.088
C6 0.823 1.814 -0.085
S7 0.313 2.800 -1.463
C8 -0.700 3.941 -0.512
O9 1.499 3.565 -1.912
C10 -1.164 -2.068 1.010
O11 -0.623 -1.705 2.023
O12 -2.393 -2.611 0.991
H13 1.343 -2.866 1.447
H14 2.629 -3.184 0.155
H15 1.149 -2.419 -1.584
H16 -1.258 -2.484 -1.065
H17 0.746 -0.035 0.926
H18 1.544 2.277 0.576
H19 -0.077 4.410 0.246
H20 -1.526 3.394 -0.061
H21 -1.071 4.688 -1.210
H22 -2.707 -2.615 1.905

COCOC(=O)OCS

Positions:
C1 0.223 2.569 -1.223
O2 -0.427 2.153 -0.031
C3 0.432 1.589 0.883
O4 0.957 0.336 0.416
C5 0.155 -0.714 0.613
O6 -0.876 -0.722 1.229
O7 0.716 -1.770 0.018
C8 -0.053 -2.971 0.126
S9 -1.455 -3.042 -0.995
H10 0.606 1.716 -1.779
H11 1.046 3.250 -0.994
H12 -0.522 3.089 -1.817
H13 1.323 2.197 1.037
H14 -0.124 1.429 1.799
H15 -0.387 -3.099 1.149
H16 0.626 -3.766 -0.163
H17 -2.240 -2.243 -0.265